**Proton affinities, calculated (gas phase, 298.15 K, machine-learned potential, ±2 kJ/mol)**

**CCCC(=O)c1cccc(CC)c1**

{"ion_formed": "CCCC(=[OH+])c1cccc(CC)c1", "atom": "O", "proton_affinity_kj_per_mol": 881}

**CCCC(=O)c1cccc(CN)c1**

{"ion_formed": "CCCC(=O)c1cccc(C[NH3+])c1", "atom": "N", "proton_affinity_kj_per_mol": 920}
{"ion_formed": "CCCC(=[OH+])c1cccc(CN)c1", "atom": "O", "proton_affinity_kj_per_mol": 884}

**CCCC(=O)c1cccc(N)c1**

{"ion_formed": "CCCC(=[OH+])c1cccc(N)c1", "atom": "O", "proton_affinity_kj_per_mol": 883}
{"ion_formed": "CCCC(=O)c1cccc([NH3+])c1", "atom": "N", "proton_affinity_kj_per_mol": 875}

**CCCC(=O)c1cccc(NC(C)=O)c1**

{"ion_formed": "CCCC(=[OH+])c1cccc(NC(C)=O)c1", "atom": "O", "proton_affinity_kj_per_mol": 885}
{"ion_formed": "CCCC(=O)c1cccc(NC(C)=[OH+])c1", "atom": "O", "proton_affinity_kj_per_mol": 883}

**CCCC(=O)c1cccc(O)c1**

{"ion_formed": "CCCC(=[OH+])c1cccc(O)c1", "atom": "O", "proton_affinity_kj_per_mol": 868}
{"ion_formed": "CCCC(=O)c1cccc([OH2+])c1", "atom": "O", "proton_affinity_kj_per_mol": 739}

**CCCC(=O)c1cccc(OC)c1**

{"ion_formed": "CCCC(=[OH+])c1cccc(OC)c1", "atom": "O", "proton_affinity_kj_per_mol": 875}
{"ion_formed": "CCCC(=O)c1cccc([OH+]C)c1", "atom": "O", "proton_affinity_kj_per_mol": 780}

**CCCC(=O)c1cccc(S)c1**

{"ion_formed": "CCCC(=[OH+])c1cccc(S)c1", "atom": "O", "proton_affinity_kj_per_mol": 866}
{"ion_formed": "CCCC(=O)c1cccc([SH2+])c1", "atom": "S", "proton_affinity_kj_per_mol": 786}

**CCc1cccc(C(=O)CC#N)c1**

{"ion_formed": "CCc1cccc(C(=[OH+])CC#N)c1", "atom": "O", "proton_affinity_kj_per_mol": 835}
{"ion_formed": "CCc1cccc(C(=O)CC#[NH+])c1", "atom": "N", "proton_affinity_kj_per_mol": 810}